Calculated conformers (isolated molecules, atoms numbered as in the SMILES, hydrogens last, machine-learned potential, ±0.4 kJ/mol)

**O=[N+]([O-])c1ccnn1C[C@H]1N[C@@H]2CCCO[C@H]2CCS1**

conformer	shape	relative energy (kJ/mol)
1	O1-N2-C4-C5 179°; N7-N8-C9-C10 -98°; N8-C9-C10-N11 64°; N11 on C12 equatorial; C18 on C17 equatorial	0.0
2	O1-N2-C4-C5 173°; N7-N8-C9-C10 63°; N8-C9-C10-N11 59°; N11 on C12 equatorial; C18 on C17 equatorial	2.2
3	O1-N2-C4-C5 -177°; N7-N8-C9-C10 -1°; N8-C9-C10-N11 69°; N11 on C12 equatorial; C18 on C17 equatorial	7.6
4	O1-N2-C4-C5 -166°; N7-N8-C9-C10 -78°; N8-C9-C10-N11 172°; N11 on C12 equatorial; C18 on C17 equatorial	8.8
5	O1-N2-C4-C5 -177°; N7-N8-C9-C10 -103°; N8-C9-C10-N11 48°; N11 on C12 equatorial; C18 on C17 equatorial	12.4

**CC(=O)NCC(=N)[C@H]1CO1**

conformer	shape	relative energy (kJ/mol)
1	C1-C2-N4-C5 179°; C2-N4-C5-C6 -95°; N4-C5-C6-N7 -107°; C5-C6-C8-C9 117°; hydrogen bond N7-H···O10 2.27 Å	0.0
2	C1-C2-N4-C5 170°; C2-N4-C5-C6 -79°; N4-C5-C6-N7 -39°; C5-C6-C8-C9 -48°	1.3
3	C1-C2-N4-C5 -177°; C2-N4-C5-C6 172°; N4-C5-C6-N7 1°; C5-C6-C8-C9 -115°	10.1
4	C1-C2-N4-C5 175°; C2-N4-C5-C6 93°; N4-C5-C6-N7 -2°; C5-C6-C8-C9 -142°	12.0
5	C1-C2-N4-C5 170°; C2-N4-C5-C6 -88°; N4-C5-C6-N7 -137°; C5-C6-C8-C9 -150°	13.0

**NCC(=O)/C=C/CC(F)(F)F**

conformer	shape	relative energy (kJ/mol)
1	H12-N1-C2-C3 -55°; N1-C2-C3-O4 1°; C2-C3-C5-C6 -1°; C5-C6-C7-C8 -122°; C6-C7-C8-F9 62°	0.0
2	H12-N1-C2-C3 -62°; N1-C2-C3-O4 -2°; C2-C3-C5-C6 -177°; C5-C6-C7-C8 -119°; C6-C7-C8-F9 62°	0.0
3	H12-N1-C2-C3 58°; N1-C2-C3-O4 0°; C2-C3-C5-C6 179°; C5-C6-C7-C8 -1°; C6-C7-C8-F9 -60°	2.5
4	H12-N1-C2-C3 75°; N1-C2-C3-O4 -139°; C2-C3-C5-C6 -177°; C5-C6-C7-C8 -121°; C6-C7-C8-F9 -178°	6.6